Electron affinities of radicals, calculated (isolated molecules, 298.15 K, ±0.02 eV)

radical	anion	electron affinity (eV)
CN(C)C[C](N)C#N	CN(C)C[C-](N)C#N	0.981
CN(C)CC([NH])C#N	CN(C)CC([NH-])C#N	1.689
CC(=O)[CH]CC(C)CN	CC(=O)[CH-]CC(C)CN	2.070
[CH2]C(=O)CCC(C)CN	[CH2-]C(=O)CCC(C)CN	2.119
[S]c1cc(Br)n[nH]1	[S-]c1cc(Br)n[nH]1	2.844
SC1=CC(Br)=N[N]1	Sc1cc(Br)n[n-]1	3.186
[C]#Cc1nc(F)co1	[C-]#Cc1nc(F)co1	3.795